Bond dissociation enthalpy by substituent (computed, gas phase, 298.15 K, ±2 kJ/mol)

| substituent | molecule | product | bond dissociation enthalpy (kJ/mol) |
| --- | --- | --- | --- |
| vinyl | C=CC(NC(=O)c1ccccc1)C(C)C | C=C[C](NC(=O)c1ccccc1)C(C)C + [H] | 342.9 |
| methylthio | CSC(NC(=O)c1ccccc1)C(C)C | CS[C](NC(=O)c1ccccc1)C(C)C + [H] | 388.7 |
| amino | CC(C)C(N)NC(=O)c1ccccc1 | CC(C)[C](N)NC(=O)c1ccccc1 + [H] | 389.5 |
| methylsulfonyl | CC(C)C(NC(=O)c1ccccc1)S(C)(=O)=O | CC(C)[C](NC(=O)c1ccccc1)S(C)(=O)=O + [H] | 394.5 |
| ethyl | CCC(NC(=O)c1ccccc1)C(C)C | CC[C](NC(=O)c1ccccc1)C(C)C + [H] | 395.1 |
| methyl | CC(C)C(C)NC(=O)c1ccccc1 | C[C](NC(=O)c1ccccc1)C(C)C + [H] | 395.6 |
| dimethylamino | CC(C)C(NC(=O)c1ccccc1)N(C)C | CC(C)[C](NC(=O)c1ccccc1)N(C)C + [H] | 397.9 |
| isopropyl | CC(C)C(NC(=O)c1ccccc1)C(C)C | CC(C)[C](NC(=O)c1ccccc1)C(C)C + [H] | 400.2 |

| substituent | molecule | product | bond dissociation enthalpy (kJ/mol) |
| --- | --- | --- | --- |
| methoxy | CCCc1cccc(OC)c1 | CCCc1c[c]cc(OC)c1 + [H] | 469.6 |
| cyclopropyl | CCCc1cccc(C2CC2)c1 | CCCc1c[c]cc(C2CC2)c1 + [H] | 469.8 |
| ethyl | CCCc1cccc(CC)c1 | CCCc1c[c]cc(CC)c1 + [H] | 469.8 |
| oxiranyl | CCCc1cccc(C2CO2)c1 | CCCc1c[c]cc(C2CO2)c1 + [H] | 471.2 |
| dimethoxyphosphoryl | CCCc1cccc(P(=O)(OC)OC)c1 | CCCc1c[c]cc(P(=O)(OC)OC)c1 + [H] | 471.2 |
| nitrosooxy | CCCc1cccc(ON=O)c1 | CCCc1c[c]cc(ON=O)c1 + [H] | 471.9 |
| fluoro | CCCc1cccc(F)c1 | CCCc1c[c]cc(F)c1 + [H] | 472.0 |
| methylsulfonyl | CCCc1cccc(S(C)(=O)=O)c1 | CCCc1c[c]cc(S(C)(=O)=O)c1 + [H] | 472.8 |

| substituent | molecule | product | bond dissociation enthalpy (kJ/mol) |
| --- | --- | --- | --- |
| cyclopropyl | SC1CCN(C2CC2)CC1 | SC1[CH]CN(C2CC2)CC1 + [H] | 416.8 |
| methoxycarbonyl | COC(=O)N1CCC(S)CC1 | COC(=O)N1C[CH]C(S)CC1 + [H] | 417.1 |
| hydroxy | ON1CCC(S)CC1 | ON1C[CH]C(S)CC1 + [H] | 417.3 |
| vinyl | C=CN1CCC(S)CC1 | C=CN1C[CH]C(S)CC1 + [H] | 417.8 |
| ethyl | CCN1CCC(S)CC1 | CCN1C[CH]C(S)CC1 + [H] | 418.5 |
| acetyl | CC(=O)N1CCC(S)CC1 | CC(=O)N1C[CH]C(S)CC1 + [H] | 418.6 |
| ethynyl | C#CN1CCC(S)CC1 | C#CN1C[CH]C(S)CC1 + [H] | 422.2 |
| methylsulfonyl | CS(=O)(=O)N1CCC(S)CC1 | CS(=O)(=O)N1C[CH]C(S)CC1 + [H] | 425.1 |